Computed conformers (isolated molecules, atoms numbered as in the SMILES, hydrogens last, machine-learned potential, ±0.1 kcal/mol)

**COC(=O)[C@@H]1C[C@@H]2CCCN[C@@H]2N[C@@H](C(F)F)C1**

conformer: shape | ΔE (kcal/mol)
1: C1-O2-C3-O4 1°; O2-C3-C5-C6 -140°; N13-C14-C15-F16 70° | 0.00
2: C1-O2-C3-O4 -1°; O2-C3-C5-C6 -53°; N13-C14-C15-F16 69° | 1.50
3: C1-O2-C3-O4 2°; O2-C3-C5-C6 -159°; N13-C14-C15-F16 -56° | 1.58
4: C1-O2-C3-O4 -1°; O2-C3-C5-C6 -87°; N13-C14-C15-F16 -56° | 1.99
5: C1-O2-C3-O4 -1°; O2-C3-C5-C6 -76°; N13-C14-C15-F16 -179° | 2.11

**COC(=O)[C@@H]1C[C@@H]2CCCN[C@H]2N[C@@H](C(F)F)C1**

1: C1-O2-C3-O4 0°; O2-C3-C5-C6 61°; N13-C14-C15-F16 -57°; C6 on C7 equatorial; N13 on C12 equatorial | 0.00
2: C1-O2-C3-O4 5°; O2-C3-C5-C6 164°; N13-C14-C15-F16 -171°; C6 on C7 equatorial; N13 on C12 equatorial | 1.00
3: C1-O2-C3-O4 -4°; O2-C3-C5-C6 -22°; N13-C14-C15-F16 -51°; C6 on C7 equatorial; N13 on C12 equatorial | 1.07
4: C1-O2-C3-O4 1°; O2-C3-C5-C6 -156°; N13-C14-C15-F16 64°; C6 on C7 equatorial; N13 on C12 equatorial | 1.24
5: C1-O2-C3-O4 2°; O2-C3-C5-C6 -149°; N13-C14-C15-F16 -176°; C6 on C7 equatorial; N13 on C12 equatorial | 1.61

**COC(=O)[C@@H]1C[C@@H]2CCCN[C@H]2N[C@H](C(F)F)C1**

1: C1-O2-C3-O4 -1°; O2-C3-C5-C6 -90°; N13-C14-C15-F16 65°; C6 on C7 equatorial; N13 on C12 equatorial | 0.00
2: C1-O2-C3-O4 0°; O2-C3-C5-C6 58°; N13-C14-C15-F16 66°; C6 on C7 equatorial; N13 on C12 equatorial | 0.45
3: C1-O2-C3-O4 2°; O2-C3-C5-C6 -153°; N13-C14-C15-F16 176°; C6 on C7 equatorial; N13 on C12 equatorial | 0.53
4: C1-O2-C3-O4 0°; O2-C3-C5-C6 68°; N13-C14-C15-F16 57°; C6 on C7 equatorial; N13 on C12 equatorial | 1.09
5: C1-O2-C3-O4 2°; O2-C3-C5-C6 -155°; N13-C14-C15-F16 -65°; C6 on C7 equatorial; N13 on C12 equatorial | 1.62

**COC(=O)[C@@H]1C[C@H]2CCCN[C@@H]2N[C@@H](C(F)F)C1**

1: C1-O2-C3-O4 -1°; O2-C3-C5-C6 -73°; N13-C14-C15-F16 67° | 0.00
2: C1-O2-C3-O4 0°; O2-C3-C5-C6 58°; N13-C14-C15-F16 -172° | 2.15
3: C1-O2-C3-O4 1°; O2-C3-C5-C6 -155°; N13-C14-C15-F16 -66° | 2.22
4: C1-O2-C3-O4 -1°; O2-C3-C5-C6 -76°; N13-C14-C15-F16 71° | 2.49

**O=C[C@@H]1CCC[C@H](CO)C1**

1: O1-C2-C3-C4 140°; C6-C7-C8-O9 -177°; C7-C8-O9-H22 82°; C2 on C3 axial; C8 on C7 axial; hydrogen bond O9-H···O1 2.04 Å | 0.00
2: O1-C2-C3-C4 123°; C6-C7-C8-O9 174°; C7-C8-O9-H22 70°; C2 on C3 equatorial; C8 on C7 equatorial | 0.20
3: O1-C2-C3-C4 1°; C6-C7-C8-O9 62°; C7-C8-O9-H22 -178°; C2 on C3 equatorial; C8 on C7 equatorial | 0.37
4: O1-C2-C3-C4 120°; C6-C7-C8-O9 173°; C7-C8-O9-H22 175°; C2 on C3 equatorial; C8 on C7 equatorial | 0.38
5: O1-C2-C3-C4 124°; C6-C7-C8-O9 63°; C7-C8-O9-H22 -71°; C2 on C3 equatorial; C8 on C7 equatorial | 0.40

**CSCCCBr**

1: C1-S2-C3-C4 72°; S2-C3-C4-C5 62°; C3-C4-C5-Br6 65° | 0.00
2: C1-S2-C3-C4 102°; S2-C3-C4-C5 -62°; C3-C4-C5-Br6 -65° | 0.41
3: C1-S2-C3-C4 -175°; S2-C3-C4-C5 64°; C3-C4-C5-Br6 64° | 0.46
4: C1-S2-C3-C4 74°; S2-C3-C4-C5 178°; C3-C4-C5-Br6 67° | 0.63
5: C1-S2-C3-C4 70°; S2-C3-C4-C5 -179°; C3-C4-C5-Br6 -65° | 0.81

15
CSCCCBr conformer 1, 0.00 kcal/mol
C -0.6496 -0.0957 2.2595
S -1.1672 0.9461 0.8845
C 0.3868 1.0207 -0.0334
C 0.7687 -0.2739 -0.7387
C -0.2194 -0.7151 -1.7949
Br -0.2975 0.5504 -3.2781
H -1.4894 -0.1562 2.9472
H 0.1980 0.3512 2.7758
H -0.3949 -1.1015 1.9333
H 0.2550 1.8185 -0.7635
H 1.1762 1.3271 0.6530
H 1.7563 -0.1576 -1.1890
H 0.8459 -1.0837 -0.0081
H -1.2308 -0.7686 -1.4047
H 0.0621 -1.6617 -2.2430

15
CSCCCBr conformer 2, 0.41 kcal/mol
C 1.5003 -1.2444 -1.0706
S 0.5774 0.1665 -1.7123
C -0.9654 0.0272 -0.7697
C -1.0718 1.0099 0.3893
C -0.0082 0.8521 1.4500
Br -0.1576 -0.8591 2.3804
H 2.4623 -1.2399 -1.5776
H 0.9836 -2.1734 -1.2999
H 1.6602 -1.1717 0.0019
H -1.7787 0.2066 -1.4706
H -1.0553 -1.0001 -0.4177
H -0.9825 2.0272 -0.0009
H -2.0601 0.9210 0.8447
H -0.0953 1.6028 2.2275
H 0.9911 0.8752 1.0255

15
CSCCCBr conformer 3, 0.46 kcal/mol
C 1.0703 2.4244 0.3006
S 0.2031 1.0330 1.0401
C 0.6185 -0.2219 -0.1944
C -0.1086 -1.5238 0.1043
C -1.6170 -1.4344 0.0063
Br -2.1960 -1.0234 -1.8102
H 0.9403 3.2769 0.9621
H 0.6519 2.6631 -0.6749
H 2.1328 2.2085 0.2071
H 0.3379 0.1484 -1.1810
H 1.6957 -0.3865 -0.1780
H 0.2528 -2.2958 -0.5759
H 0.1334 -1.8483 1.1206
H -2.0247 -0.6409 0.6239
H -2.0903 -2.3794 0.2493

15
CSCCCBr conformer 4, 0.63 kcal/mol
C -1.2143 0.2436 2.1682
S -1.8340 -0.7234 0.7812
C -0.7866 -0.0695 -0.5343
C 0.6491 -0.5673 -0.4779
C 1.5053 -0.0485 -1.6140
Br 1.7708 1.8813 -1.4987
H -0.1739 0.0147 2.3862
H -1.8183 -0.0223 3.0321
H -1.3263 1.3077 1.9707
H -1.2571 -0.3872 -1.4661
H -0.8240 1.0194 -0.5035
H 1.1096 -0.2950 0.4721
H 0.6463 -1.6586 -0.5333
H 1.0501 -0.2217 -2.5850
H 2.5033 -0.4733 -1.5976